# Proton affinities (computed, isolated molecules, 298.15 K, ±0.5 kcal/mol)

## COC1C=CCOO1

ion formed: atom, proton affinity (kcal/mol)
C[OH+]C1C=CCOO1: O, 196.6
COC1C=CC[OH+]O1: O, 186.2

## O=C1CCC1[N+](=O)[O-]

O=[N+]([O-])C1CCC1=[OH+]: O, 184.2

## N#CC(N)CCCO

N#CC([NH3+])CCCO: N, 217.2
[NH+]#CC(N)CCCO: N, 197.4